Conformers, calculated (gas phase, atoms numbered as in the SMILES, hydrogens last, machine-learned potential, ±0.4 kJ/mol):

C(#C[C@H]1CCCCCCS1)[C@H]1CCCNC1

{"conformer": "1", "shape": "C1 on C11 equatorial", "energy_above_the_lowest_kj_per_mol": 0.0}
{"conformer": "2", "shape": "C1 on C11 equatorial", "energy_above_the_lowest_kj_per_mol": 6.5}
{"conformer": "3", "shape": "C1 on C11 equatorial", "energy_above_the_lowest_kj_per_mol": 10.3}
{"conformer": "4", "shape": "differs in other angles", "energy_above_the_lowest_kj_per_mol": 29.6}

C(#C[C@H]1CCCCCCS1)[C@@H]1CCCNC1

{"conformer": "1", "shape": "C1 on C11 axial", "energy_above_the_lowest_kj_per_mol": 0.0}
{"conformer": "2", "shape": "C1 on C11 equatorial", "energy_above_the_lowest_kj_per_mol": 3.5}
{"conformer": "3", "shape": "C1 on C11 equatorial", "energy_above_the_lowest_kj_per_mol": 3.8}
{"conformer": "4", "shape": "C1 on C11 axial", "energy_above_the_lowest_kj_per_mol": 12.4}
{"conformer": "5", "shape": "differs in other angles", "energy_above_the_lowest_kj_per_mol": 30.0}

CC#C[C@H](C=O)CC(F)F

{"conformer": "1", "shape": "C3-C4-C5-O6 -130°; C3-C4-C7-C8 -62°; C4-C7-C8-F9 -62°", "energy_above_the_lowest_kj_per_mol": 0.0}
{"conformer": "2", "shape": "C3-C4-C5-O6 -127°; C3-C4-C7-C8 -170°; C4-C7-C8-F9 174°", "energy_above_the_lowest_kj_per_mol": 0.6}
{"conformer": "3", "shape": "C3-C4-C5-O6 137°; C3-C4-C7-C8 -60°; C4-C7-C8-F9 180°", "energy_above_the_lowest_kj_per_mol": 4.7}
{"conformer": "4", "shape": "C3-C4-C5-O6 165°; C3-C4-C7-C8 53°; C4-C7-C8-F9 60°", "energy_above_the_lowest_kj_per_mol": 6.2}
{"conformer": "5", "shape": "C3-C4-C5-O6 -113°; C3-C4-C7-C8 -152°; C4-C7-C8-F9 67°", "energy_above_the_lowest_kj_per_mol": 7.4}

CC(C)(C)CC(O)(O)c1ccc(C(F)(F)F)cc1

{"conformer": "1", "shape": "C1-C2-C5-C6 52°; C2-C5-C6-O7 176°; C5-C6-O7-H30 -180°; C5-C6-O8-H31 -53°; C5-C6-C9-C10 -112°", "energy_above_the_lowest_kj_per_mol": 0.0}
{"conformer": "2", "shape": "C1-C2-C5-C6 -71°; C2-C5-C6-O7 176°; C5-C6-O7-H30 -180°; C5-C6-O8-H31 -52°; C5-C6-C9-C10 67°", "energy_above_the_lowest_kj_per_mol": 0.2}
{"conformer": "3", "shape": "C1-C2-C5-C6 173°; C2-C5-C6-O7 178°; C5-C6-O7-H30 -178°; C5-C6-O8-H31 -53°; C5-C6-C9-C10 67°", "energy_above_the_lowest_kj_per_mol": 0.3}
{"conformer": "4", "shape": "C1-C2-C5-C6 79°; C2-C5-C6-O7 -48°; C5-C6-O7-H30 -179°; C5-C6-O8-H31 -56°; C5-C6-C9-C10 -92°", "energy_above_the_lowest_kj_per_mol": 0.9}
{"conformer": "5", "shape": "C1-C2-C5-C6 47°; C2-C5-C6-O7 -72°; C5-C6-O7-H30 -177°; C5-C6-O8-H31 -60°; C5-C6-C9-C10 -98°", "energy_above_the_lowest_kj_per_mol": 6.3}